**Enthalpies of isomers, computed (isolated molecules, 298.15 K)**

**C8H6BrNO4 (±3 kJ/mol)**

| isomer | enthalpy above the lowest of these (kJ/mol) |
| --- | --- |
| O=C(OC[N+](=O)[O-])c1cccc(Br)c1 | 0.0 |
| O=C(OCBr)c1cccc([N+](=O)[O-])c1 | 0.3 |

**C13H17N2OP (±1.1 kJ/mol)**

| isomer | enthalpy above the lowest of these (kJ/mol) |
| --- | --- |
| CO/C(Cc1ccc(C#N)cc1)=N/CP(C)C | 0.0 |
| CO/C(Cc1ccc(C#N)cc1)=N\CP(C)C | 23.3 |

**C3H3N3O2S (±0.8 kJ/mol)**

| isomer | enthalpy above the lowest of these (kJ/mol) |
| --- | --- |
| O/N=C/c1nsnc1O | 0.0 |
| O/N=C\c1nsnc1O | 15.3 |